Computed enthalpies of isomers (isolated molecules, 298.15 K)

C8H9FS (±0.2 kcal/mol)

| isomer | relative enthalpy (kcal/mol) |
| --- | --- |
| C#CC/C=C/S[C@H](F)C=C | 0.0 |
| C#CC/C=C\S[C@H](F)C=C | 0.5 |

C10H8N4S (±0.7 kcal/mol)

| isomer | relative enthalpy (kcal/mol) |
| --- | --- |
| N#CCNC(=S)Nc1ccc(C#N)cc1 | 0.0 |
| C#C[C@](C)(c1cscn1)c1ccnnn1 | 77.2 |

C6H16N2 (±0.4 kcal/mol)

| isomer | relative enthalpy (kcal/mol) |
| --- | --- |
| CC(C)C[C@H](N)CN | 0.0 |
| CC(C)[C@H](N)CCN | 0.7 |
| CCC[C@H](N)CCN | 2.4 |
| CC(CCN)CCN | 4.2 |
| NCCCCCCN | 5.3 |
| CC[C@H](N)CN(C)C | 10.9 |
| C[C@H](CN)CN(C)C | 12.9 |
| CN(C)CCCCN | 15.1 |

C5H3BrF3NO3 (±0.2 kcal/mol)

| isomer | relative enthalpy (kcal/mol) |
| --- | --- |
| O=C1NC(=O)[C@H](OC(F)(F)F)[C@H]1Br | 0.0 |
| O=C1NC(=O)[C@@H](Br)[C@H]1OC(F)(F)F | 0.7 |

C5H9NO2S (±0.19 kcal/mol)

| isomer | relative enthalpy (kcal/mol) |
| --- | --- |
| CSC/N=C\OC(C)=O | 0.0 |
| CSC/N=C/OC(C)=O | 0.1 |

C6H11N3 (±0.4 kcal/mol)

| isomer | relative enthalpy (kcal/mol) |
| --- | --- |
| CC(C)c1c[nH]c(N)n1 | 0.0 |
| CC(C)c1nc(N)c[nH]1 | 1.8 |
| CCc1c[nH]c(CN)n1 | 4.6 |
| CCc1nc(CN)c[nH]1 | 6.0 |
| CC[C@H](C)n1cncn1 | 11.4 |
| Cc1c[nH]c(N(C)C)n1 | 13.4 |
| CC(C)c1cc(N)n[nH]1 | 13.4 |
| Cc1nc(N(C)C)c[nH]1 | 13.8 |
| CC(C)c1cc(N)[nH]n1 | 15.3 |
| CCc1cc(CN)[nH]n1 | 17.8 |
| CCc1cc(CN)n[nH]1 | 19.3 |
| Cc1cc(N(C)C)n[nH]1 | 25.8 |